Bond lengths and angles of CNc1ccc2c(c1)[C@H](C)CC[C@H]2/C=N/O, calculated (isolated molecules, atoms numbered as in the SMILES, hydrogens last)

bond: length (Å)
C1-N2: 1.446
N2-C3: 1.390
C3:C4: 1.401
C4:C5: 1.379
C5:C6: 1.401
C6:C7: 1.398
C7:C8: 1.401
C7-C9: 1.520
C9-C10: 1.527
C9-C11: 1.524
C11-C12: 1.517
C12-C13: 1.527
C13-C14: 1.494
C14=N15: 1.273
N15-O16: 1.407
C8:C3: 1.393
C13-C6: 1.519

angle: value (degrees)
C1-N2-C3: 119.8
N2-C3-C4: 119.5
N2-C3-C8: 122.1
C4-C3-C8: 118.4
C3-C4-C5: 120.0
C4-C5-C6: 122.0
C5-C6-C7: 118.5
C5-C6-C13: 118.8
C7-C6-C13: 122.7
C6-C7-C8: 119.3
C6-C7-C9: 121.7
C8-C7-C9: 119.0
C7-C8-C3: 121.9
C7-C9-C10: 113.1